# Computed acidities of CS(=O)(=O)CC(=O)OP(=O)(O)O (gas phase, 298.15 K, ±2 kJ/mol)

| ion formed | atom | deprotonation enthalpy (kJ/mol) |
| --- | --- | --- |
| CS(=O)(=O)CC(=O)OP(=O)([O-])O | O | 1310 |
| CS(=O)(=O)[CH-]C(=O)OP(=O)(O)O | C | 1341 |
| [CH2-]S(=O)(=O)CC(=O)OP(=O)(O)O | C | 1422 |